Distorted molecules: computed positions (Å) and forces (eV/Å, ±0.009); atoms in the order of the SMILES, hydrogens last

# CC(=O)N/C=C/C(=O)OCc1ccc(C)cc1

Energy above the relaxed shape: 0.577 eV

32
positions, forces
C -4.965 -2.922 3.043 -1.113 0.011 1.371
C -3.605 -3.028 2.467 0.867 0.593 -0.157
O -3.140 -4.037 1.991 -0.128 -0.084 -0.025
N -2.882 -1.833 2.492 -0.736 -1.265 -0.146
C -1.634 -1.735 1.941 0.079 2.307 1.099
C -0.920 -0.592 2.004 1.446 -1.076 -0.782
C 0.477 -0.586 1.419 -2.426 0.791 0.920
O 1.000 -1.502 0.874 0.777 -1.069 -0.575
O 1.008 0.636 1.572 -0.387 0.263 0.424
C 2.278 0.798 1.003 1.542 -0.813 -1.827
C 2.199 1.194 -0.500 0.336 -1.855 1.305
C 2.111 2.526 -0.816 -0.064 0.867 -0.927
C 2.012 2.921 -2.147 0.134 -0.971 -1.403
C 2.028 1.937 -3.210 -0.808 3.130 1.775
C 1.850 2.359 -4.639 2.791 -1.165 0.608
C 2.098 0.645 -2.819 0.482 -1.720 -0.351
C 2.233 0.215 -1.519 -0.356 1.037 1.517
H -5.315 -3.909 3.349 0.226 0.130 0.042
H -5.080 -2.219 3.904 0.464 -0.561 -0.570
H -5.686 -2.577 2.325 -0.118 0.200 -0.660
H -3.307 -1.069 2.963 -0.013 0.554 0.120
H -1.241 -2.616 1.554 0.516 -1.300 -0.808
H -1.236 0.303 2.486 -0.378 0.449 0.186
H 2.801 1.581 1.522 -0.110 0.348 0.437
H 2.862 -0.150 1.131 -0.490 0.807 -0.222
H 2.137 3.290 -0.055 -0.084 -0.010 0.219
H 1.930 3.969 -2.418 0.039 -0.087 0.122
H 2.742 1.954 -5.193 -0.980 0.454 0.128
H 1.848 3.407 -4.718 0.020 1.322 -0.166
H 0.972 1.975 -5.044 -1.489 -0.756 -0.797
H 2.107 -0.100 -3.575 -0.045 -0.648 -0.675
H 2.291 -0.831 -1.239 0.006 0.112 -0.183

# C=C[C@@H](N/C=C\C(C)C)C1CCC1

Energy above the relaxed shape: 1.362 eV

34
positions, forces
C 3.753 -0.159 -0.210 -0.038 0.017 0.036
C 2.665 -0.420 0.512 0.030 -0.045 -0.063
C 1.364 0.306 0.359 0.211 -0.051 -0.329
N 0.272 -0.645 0.156 -2.096 1.495 2.330
C 0.069 -1.291 -0.981 11.516 -1.463 -1.213
C -0.815 -1.711 -1.751 -5.845 -1.121 -2.453
C -2.239 -1.383 -1.403 -0.699 -0.317 -0.412
C -3.035 -1.054 -2.662 -0.108 0.034 0.080
C -2.896 -2.534 -0.639 -0.042 0.074 -0.034
C 1.063 1.121 1.601 -0.110 -0.061 -0.013
C 1.946 2.350 1.900 0.028 0.006 -0.044
C 0.675 3.092 2.370 0.013 0.016 0.002
C -0.163 2.067 1.576 -0.024 -0.006 0.009
H 3.737 0.592 -0.990 -0.001 -0.015 -0.004
H 4.683 -0.683 -0.042 -0.003 0.005 0.003
H 2.686 -1.184 1.282 -0.002 -0.002 -0.001
H 1.449 1.001 -0.489 -0.022 -0.037 -0.002
H -0.623 -0.233 0.376 -0.027 0.486 0.927
H 1.252 -1.646 -1.381 -3.065 0.886 0.959
H -0.654 -2.326 -2.628 0.300 0.132 0.201
H -2.255 -0.498 -0.758 -0.001 0.028 0.007
H -3.045 -1.911 -3.337 0.007 -0.012 0.002
H -4.070 -0.809 -2.419 -0.017 0.008 -0.036
H -2.597 -0.212 -3.196 0.011 0.017 -0.013
H -2.347 -2.761 0.274 0.005 -0.006 0.014
H -2.908 -3.434 -1.256 -0.001 -0.006 0.002
H -3.926 -2.290 -0.376 -0.025 -0.026 0.024
H 1.014 0.459 2.468 -0.002 -0.001 0.006
H 2.765 2.230 2.604 0.000 -0.006 0.002
H 2.335 2.776 0.974 -0.008 -0.008 0.019
H 0.526 2.977 3.442 -0.006 -0.001 0.003
H 0.573 4.143 2.108 0.004 -0.016 0.000
H -0.357 2.416 0.560 0.002 0.003 0.005
H -1.095 1.718 2.019 0.013 -0.003 -0.013

# COC(=O)C[C@@H](C#N)C(N)=O

Energy above the relaxed shape: 8.948 eV

19
positions, forces
C -2.493 -1.968 0.816 0.531 0.215 -1.856
O -2.058 -0.584 0.886 -5.213 -0.406 3.279
C -0.915 -0.301 0.453 -1.115 -4.103 -1.163
O -0.314 -1.138 -0.077 4.805 -3.793 -2.683
C -0.653 1.000 0.524 8.364 5.596 5.514
C 0.850 1.526 0.030 -1.984 -31.599 -2.944
C 1.984 0.618 0.767 0.012 1.387 1.784
N 2.868 0.108 1.363 -1.817 0.793 -1.489
C 1.142 1.051 -1.335 -6.750 2.093 -9.110
N 2.235 0.487 -1.974 0.573 -1.308 5.470
O -0.064 1.428 -2.192 6.372 -1.903 4.127
H -2.492 -2.161 -0.350 -0.757 -0.141 2.483
H -1.693 -2.623 1.220 -0.705 0.418 -0.032
H -3.455 -1.995 1.409 1.149 -0.152 -1.165
H -1.194 1.497 -0.103 -3.973 3.532 -2.872
H -0.562 1.235 1.664 -1.089 0.436 -2.027
H 0.956 2.288 0.169 3.756 26.559 4.799
H 2.798 -0.095 -1.095 -1.397 1.849 -3.848
H 2.282 0.159 -2.968 -0.761 0.526 1.737

# CC(C)(C)[C@H]1CC[C@@H](C=O)CC1

Energy above the relaxed shape: 0.147 eV

32
positions, forces
C 1.998 1.869 0.613 0.003 0.014 0.000
C 1.168 0.679 1.099 0.055 0.057 -0.008
C 0.713 0.987 2.528 1.578 2.717 -1.462
C 2.060 -0.563 1.125 -0.011 0.028 0.044
C -0.070 0.492 0.186 0.013 0.001 -0.021
C 0.284 0.250 -1.285 -0.017 -0.003 0.001
C -0.965 0.211 -2.163 0.008 -0.011 -0.009
C -1.949 -0.860 -1.690 0.003 0.004 -0.013
C -1.411 -2.231 -2.022 -0.012 0.008 0.001
O -1.374 -3.169 -1.264 0.003 -0.007 -0.006
C -2.277 -0.695 -0.212 -0.035 -0.002 0.000
C -1.020 -0.614 0.652 0.033 -0.016 -0.017
H 2.463 1.678 -0.353 0.009 0.005 -0.012
H 2.797 2.082 1.325 -0.022 -0.006 -0.020
H 1.380 2.766 0.523 0.011 -0.014 0.003
H 1.574 1.245 3.146 0.024 0.058 -0.037
H 0.023 1.833 2.544 0.029 0.065 -0.031
H 0.258 0.203 2.956 -1.684 -2.906 1.543
H 2.911 -0.391 1.786 -0.009 0.000 -0.012
H 1.525 -1.436 1.497 0.001 -0.012 -0.002
H 2.453 -0.799 0.137 0.006 -0.006 -0.015
H -0.623 1.442 0.231 0.002 -0.003 0.002
H 0.816 -0.703 -1.376 -0.002 0.012 0.002
H 0.953 1.024 -1.659 -0.003 -0.007 0.006
H -0.688 0.032 -3.205 -0.003 0.001 0.003
H -1.463 1.182 -2.132 0.005 0.001 0.005
H -2.865 -0.773 -2.289 0.014 0.003 0.013
H -1.044 -2.341 -3.062 0.000 0.002 0.008
H -2.859 0.223 -0.091 0.008 -0.008 0.001
H -2.901 -1.525 0.121 0.010 0.006 0.000
H -1.322 -0.450 1.685 -0.002 0.006 0.033
H -0.507 -1.577 0.617 -0.013 0.017 0.004